A relaxed molecule, calculated positions (bohr). Atoms in no particular order

Positions:
H1 3.963 2.933 -1.892
O2 -2.292 -0.469 -3.358
H3 3.953 0.395 2.137
O4 -4.329 -1.065 2.339
H5 3.036 0.199 -3.582
H6 -4.566 -5.855 1.285
H7 -1.417 2.850 2.723
C8 -3.063 -1.986 0.676
C9 -3.031 -4.841 0.311
H10 1.391 4.443 1.846
C11 -1.514 -0.434 -1.209
O12 -1.359 -5.876 -0.832
H13 1.199 -1.151 3.176
C14 2.286 -0.635 1.501
H15 2.910 -2.358 0.562
H16 1.253 2.997 -3.851
C17 -0.220 3.375 1.134
C18 2.345 1.840 -2.549
C19 0.754 1.043 -0.289
H20 -1.301 4.595 -0.125

Bonds of each atom but hydrogen, with their lengths:
O2: C11 2.286
O4: C8 2.284
C8: O4 2.284, C9 2.878, C11 2.892
C9: H6 2.082, C8 2.878, O12 2.274
C11: O2 2.286, C8 2.892, C19 2.859
O12: C9 2.274
C14: H3 2.060, H13 2.062, H15 2.059, C19 2.893
C17: H7 2.058, H10 2.060, C19 2.900, H20 2.060
C18: H1 2.060, H5 2.059, H16 2.056, C19 2.876
C19: C11 2.859, C14 2.893, C17 2.900, C18 2.876

Double bonds: O2=C11, O4=C8, C9=O12

SMILES: CC(C)(C)C(=O)C(=O)C=O

Atoms in the order of the SMILES: C17, C19, C18, C14, C11, O2, C8, O4, C9, O12